Molecules relaxed and distorted: calculated positions (bohr); atoms in the order of the SMILES, hydrogens last

## Cc1ccc([C@H]2[C@@H]3[C@@H](OC(F)(F)F)[C@H]23)cc1

0.0174 hartree higher:
atom x y z
C1 -1.635 -0.247 -8.974
C2 -1.305 0.185 -6.153
C3 -0.624 -1.792 -4.527
C4 -0.302 -1.457 -2.047
C5 -0.693 1.021 -0.911
C6 -0.351 1.444 1.802
C7 -1.145 -0.537 3.623
C8 0.440 0.196 5.832
O9 0.945 -1.819 7.428
C10 2.941 -1.525 8.895
F11 2.885 0.483 10.328
F12 5.116 -1.439 7.494
F13 3.209 -3.505 10.337
C14 1.554 -0.006 3.201
C15 -1.270 3.010 -2.535
C16 -1.578 2.591 -5.195
H17 -3.473 -0.826 -9.376
H18 -0.275 -1.710 -9.643
H19 -1.206 1.467 -10.133
H20 -0.332 -3.644 -5.357
H21 0.160 -2.989 -0.779
H22 -0.770 3.426 2.341
H23 -2.207 -2.242 3.261
H24 0.144 2.114 6.740
H25 3.159 -1.127 2.522
H26 -1.469 4.874 -1.771
H27 -1.994 4.176 -6.335

Relaxed:
atom x y z
C1 -1.564 -0.246 -8.980
C2 -1.221 0.199 -6.197
C3 -0.600 -1.784 -4.575
C4 -0.326 -1.395 -1.996
C5 -0.666 1.004 -0.955
C6 -0.376 1.482 1.801
C7 -1.164 -0.551 3.599
C8 0.425 0.195 5.768
O9 0.920 -1.840 7.436
C10 2.992 -1.565 8.871
F11 2.895 0.500 10.322
F12 5.107 -1.391 7.505
F13 3.177 -3.562 10.353
C14 1.582 0.017 3.216
C15 -1.282 2.990 -2.567
C16 -1.551 2.591 -5.151
H17 -3.486 -0.862 -9.395
H18 -0.280 -1.703 -9.658
H19 -1.213 1.474 -10.052
H20 -0.318 -3.659 -5.344
H21 0.168 -2.972 -0.788
H22 -0.703 3.437 2.350
H23 -2.247 -2.244 3.299
H24 0.180 1.981 6.746
H25 3.116 -1.136 2.552
H26 -1.540 4.867 -1.797
H27 -2.017 4.169 -6.370

## COCNC(=O)NOC(C)=O

0.0825 hartree higher:
atom x y z
C1 1.580 -3.280 3.050
O2 2.097 -4.170 0.521
C3 -0.080 -4.375 -0.862
N4 -1.193 -1.899 -1.494
C5 -3.063 -0.906 -0.167
O6 -4.217 -1.802 1.283
N7 -3.575 1.589 -1.013
O8 -1.582 3.003 -1.855
C9 -0.031 3.871 -0.359
C10 2.378 5.401 -1.517
O11 -0.174 3.778 1.941
H12 1.060 -1.357 2.997
H13 3.483 -3.333 4.074
H14 0.279 -4.370 4.038
H15 -1.355 -5.387 0.199
H16 0.486 -5.311 -2.606
H17 -0.164 -0.957 -2.853
H18 -4.213 2.534 0.472
H19 2.813 6.923 -0.453
H20 3.753 3.918 -1.789
H21 1.775 5.737 -3.541

Relaxed:
atom x y z
C1 1.710 -3.293 3.035
O2 2.128 -4.225 0.555
C3 -0.098 -4.347 -0.870
N4 -1.074 -1.899 -1.547
C5 -2.993 -0.813 -0.245
O6 -4.269 -1.831 1.356
N7 -3.608 1.679 -1.010
O8 -1.552 3.026 -2.083
C9 0.072 3.999 -0.308
C10 2.250 5.286 -1.571
O11 -0.276 3.786 1.915
H12 1.075 -1.332 3.014
H13 3.503 -3.414 4.022
H14 0.295 -4.433 4.014
H15 -1.595 -5.325 0.157
H16 0.385 -5.376 -2.580
H17 -0.137 -0.846 -2.819
H18 -4.225 2.636 0.531
H19 2.812 6.906 -0.447
H20 3.823 3.962 -1.636
H21 1.773 5.852 -3.485

## Nc1ccc(C/C=C/CCO)cc1

Relaxed:
atom x y z
N1 -1.873 8.510 0.341
C2 -2.104 5.893 0.629
C3 -2.772 4.846 2.950
C4 -2.886 2.238 3.251
C5 -2.339 0.605 1.264
C6 -2.395 -2.230 1.589
C7 0.202 -3.338 1.347
C8 0.940 -4.858 -0.526
C9 3.599 -5.744 -0.902
C10 4.873 -4.239 -3.006
O11 5.098 -1.646 -2.390
C12 -1.663 1.673 -1.051
C13 -1.547 4.269 -1.377
H14 -2.943 9.522 1.545
H15 -2.092 9.117 -1.447
H16 -3.196 6.077 4.530
H17 -3.412 1.466 5.073
H18 -3.631 -3.083 0.174
H19 -3.183 -2.674 3.443
H20 1.572 -2.774 2.769
H21 -0.427 -5.392 -1.962
H22 3.634 -7.745 -1.407
H23 4.684 -5.503 0.834
H24 3.822 -4.483 -4.773
H25 6.789 -4.919 -3.312
H26 3.480 -1.089 -1.770
H27 -1.222 0.448 -2.632
H28 -1.009 5.050 -3.190

0.0717 hartree higher:
atom x y z
N1 -1.551 8.206 -0.019
C2 -2.104 5.893 0.629
C3 -2.772 4.846 2.950
C4 -2.886 2.238 3.251
C5 -2.339 0.605 1.264
C6 -2.395 -2.230 1.589
C7 0.202 -3.338 1.347
C8 0.940 -4.858 -0.526
C9 3.599 -5.744 -0.902
C10 4.873 -4.239 -3.006
O11 5.098 -1.646 -2.390
C12 -1.663 1.673 -1.051
C13 -1.547 4.269 -1.377
H14 -2.943 9.522 1.545
H15 -2.092 9.117 -1.447
H16 -3.196 6.077 4.530
H17 -3.412 1.466 5.073
H18 -3.631 -3.083 0.174
H19 -3.183 -2.674 3.443
H20 1.572 -2.774 2.769
H21 -0.427 -5.392 -1.962
H22 3.634 -7.745 -1.407
H23 4.684 -5.503 0.834
H24 3.822 -4.483 -4.773
H25 6.789 -4.919 -3.312
H26 3.480 -1.089 -1.770
H27 -1.222 0.448 -2.632
H28 -1.009 5.050 -3.190

## C#CCC/C(=N\CC)OC

Relaxed:
atom x y z
C1 -0.357 -5.455 -2.971
C2 -1.365 -3.436 -3.274
C3 -2.574 -0.970 -3.565
C4 -2.434 0.613 -1.139
C5 0.240 1.311 -0.479
N6 1.636 0.571 1.314
C7 0.680 -1.256 3.130
C8 -0.446 0.077 5.411
O9 1.113 3.002 -2.191
C10 3.672 3.770 -1.866
H11 0.531 -7.237 -2.724
H12 -1.667 0.060 -5.101
H13 -4.547 -1.242 -4.086
H14 -3.474 2.365 -1.438
H15 -3.317 -0.399 0.414
H16 2.284 -2.400 3.729
H17 -0.694 -2.553 2.297
H18 -0.966 -1.277 6.870
H19 0.914 1.406 6.197
H20 -2.131 1.138 4.877
H21 3.925 4.691 -0.046
H22 4.049 5.079 -3.398
H23 4.929 2.148 -1.960

0.1677 hartree higher:
atom x y z
C1 -0.332 -5.567 -2.852
C2 -1.237 -3.551 -3.285
C3 -2.661 -0.872 -3.806
C4 -2.408 0.699 -1.397
C5 0.268 1.508 -0.585
N6 1.800 0.635 1.348
C7 0.811 -1.269 3.270
C8 -0.282 0.206 5.474
O9 1.140 3.112 -2.242
C10 3.740 3.588 -1.932
H11 0.592 -7.371 -2.700
H12 -1.751 -0.086 -4.878
H13 -4.715 -1.251 -4.170
H14 -3.360 2.279 -1.443
H15 -3.242 -0.231 0.401
H16 2.424 -2.252 3.727
H17 -0.765 -2.616 2.485
H18 -0.988 -1.206 7.001
H19 0.668 1.613 6.196
H20 -2.298 1.097 4.786
H21 3.793 4.803 -0.096
H22 3.876 4.961 -3.493
H23 4.707 2.075 -2.072

## CC(=O)C/N=C/c1ccco1

Relaxed:
atom x y z
C1 5.571 -2.184 -0.657
C2 5.049 -1.681 2.088
O3 6.704 -1.240 3.602
C4 2.316 -1.818 2.974
N5 0.540 -1.194 0.995
C6 -1.055 0.537 1.497
C7 -2.926 1.332 -0.334
C8 -3.482 0.621 -2.746
C9 -5.560 2.150 -3.518
C10 -6.112 3.667 -1.521
O11 -4.529 3.200 0.435
H12 4.768 -0.666 -1.792
H13 4.634 -3.915 -1.254
H14 7.596 -2.303 -0.954
H15 2.132 -0.644 4.666
H16 2.005 -3.789 3.521
H17 -1.111 1.514 3.318
H18 -2.512 -0.817 -3.803
H19 -6.522 2.125 -5.308
H20 -7.505 5.108 -1.213

0.2054 hartree higher:
atom x y z
C1 5.473 -2.380 -0.502
C2 4.983 -1.583 1.960
O3 6.579 -1.111 3.561
C4 2.189 -2.002 2.896
N5 0.578 -1.160 0.923
C6 -1.138 0.696 1.580
C7 -3.117 1.282 -0.210
C8 -3.417 0.636 -2.690
C9 -5.644 2.390 -3.512
C10 -6.141 3.613 -1.469
O11 -4.629 3.317 0.356
H12 4.878 -0.661 -1.957
H13 4.635 -3.742 -1.306
H14 7.611 -2.124 -1.110
H15 2.061 -0.709 4.619
H16 2.076 -3.822 3.437
H17 -1.092 1.251 3.060
H18 -2.280 -0.489 -3.513
H19 -6.608 2.219 -5.250
H20 -7.357 4.862 -1.342

## N#Cc1ccc(/C=C/OCCl)cc1

Relaxed:
atom x y z
N1 7.842 -5.621 4.501
C2 6.216 -4.488 3.573
C3 4.203 -3.087 2.425
C4 4.696 -0.756 1.286
C5 2.755 0.583 0.157
C6 0.278 -0.347 0.163
C7 -1.846 1.023 -0.973
C8 -1.836 3.522 -1.342
O9 -3.691 4.940 -2.423
C10 -5.715 3.681 -3.506
Cl11 -7.936 2.559 -1.209
C12 -0.180 -2.692 1.292
C13 1.751 -4.057 2.417
H14 6.604 -0.030 1.264
H15 3.180 2.349 -0.776
H16 -3.507 -0.083 -1.410
H17 -0.293 4.725 -0.767
H18 -5.101 2.048 -4.590
H19 -6.713 5.038 -4.664
H20 -2.080 -3.444 1.299
H21 1.374 -5.863 3.288

0.0780 hartree higher:
atom x y z
N1 7.842 -5.621 4.501
C2 6.216 -4.488 3.573
C3 4.203 -3.087 2.425
C4 4.696 -0.756 1.286
C5 2.755 0.583 0.157
C6 0.278 -0.347 0.163
C7 -1.846 1.023 -0.973
C8 -1.836 3.522 -1.342
O9 -3.691 4.940 -2.423
C10 -5.414 3.275 -3.159
Cl11 -7.936 2.559 -1.209
C12 -0.180 -2.692 1.292
C13 1.751 -4.057 2.417
H14 6.604 -0.030 1.264
H15 3.180 2.349 -0.776
H16 -3.507 -0.083 -1.410
H17 -0.293 4.725 -0.767
H18 -5.101 2.048 -4.590
H19 -6.713 5.038 -4.664
H20 -2.080 -3.444 1.299
H21 1.374 -5.863 3.288